Vibrations (computed, isolated molecules, harmonic)

**CC(=O)NC[C@@H](O)CC1CC1, C8H15NO2**

Vibrational wavenumbers, cm⁻¹: 29, 57, 62, 68, 112, 152, 201, 230, 268, 336, 357, 421, 431, 445, 465, 583, 618, 646, 702, 777, 793, 823, 835, 887, 918, 954, 982, 1007, 1026, 1050, 1063, 1077, 1095, 1122, 1137, 1158, 1170, 1204, 1224, 1260, 1293, 1294, 1322, 1345, 1378, 1404, 1410, 1428, 1474, 1476, 1480, 1485, 1491, 1497, 1518, 1567, 1728, 3032, 3040, 3059, 3060, 3085, 3118, 3141, 3141, 3142, 3148, 3154, 3227, 3241, 3646, 3666
Zero-point energy: 600 kJ/mol
Entropy at 298.15 K (vibrations below 60 cm^-1 counted as 60): 461.8 J/(mol K)
Rotational constants (GHz): 1.800, 0.625, 0.538

**CC(=O)NC[C@@H](O)CF, C5H10FNO2**

Vibrational wavenumbers, cm⁻¹: 34, 67, 72, 129, 196, 224, 253, 306, 395, 421, 446, 486, 585, 628, 654, 704, 797, 896, 984, 1007, 1041, 1048, 1064, 1119, 1160, 1179, 1247, 1293, 1319, 1334, 1367, 1392, 1410, 1434, 1473, 1478, 1492, 1498, 1516, 1569, 1722, 3050, 3059, 3068, 3076, 3135, 3138, 3141, 3162, 3608, 3666
Zero-point energy: 416 kJ/mol
Entropy at 298.15 K (vibrations below 60 cm^-1 counted as 60): 414.0 J/(mol K)
Rotational constants (GHz): 2.356, 1.127, 0.918

**CC(=O)NC[C@@H](O)CS, C5H11NO2S**

Vibrational wavenumbers, cm⁻¹: 52, 54, 85, 120, 148, 193, 261, 297, 313, 366, 414, 484, 513, 578, 612, 639, 677, 751, 803, 857, 869, 971, 1004, 1014, 1063, 1073, 1137, 1141, 1246, 1266, 1291, 1314, 1347, 1374, 1404, 1415, 1463, 1467, 1479, 1481, 1495, 1564, 1716, 2704, 2972, 3060, 3066, 3071, 3122, 3126, 3143, 3153, 3640, 3694
Zero-point energy: 434 kJ/mol
Entropy at 298.15 K (vibrations below 60 cm^-1 counted as 60): 428.4 J/(mol K)
Rotational constants (GHz): 2.085, 0.919, 0.771

**CC(=O)NC[C@@H](O)C[N+](=O)[O-], C5H10N2O4**

Vibrational wavenumbers, cm⁻¹: 40, 42, 61, 79, 114, 166, 196, 265, 271, 358, 412, 424, 487, 490, 595, 618, 641, 657, 709, 757, 814, 895, 946, 985, 1004, 1035, 1064, 1118, 1133, 1179, 1204, 1290, 1312, 1323, 1351, 1387, 1402, 1412, 1423, 1474, 1479, 1480, 1493, 1499, 1566, 1603, 1717, 3045, 3061, 3073, 3120, 3129, 3144, 3156, 3198, 3575, 3650
Zero-point energy: 443 kJ/mol
Entropy at 298.15 K (vibrations below 60 cm^-1 counted as 60): 450.3 J/(mol K)
Rotational constants (GHz): 1.888, 0.712, 0.580

**CC(=O)OC[C@@H](O)CBr, C5H9BrO3**

Vibrational wavenumbers, cm⁻¹: 17, 38, 80, 101, 159, 184, 261, 296, 324, 404, 443, 473, 597, 625, 676, 712, 821, 870, 928, 972, 1015, 1068, 1076, 1117, 1155, 1179, 1249, 1282, 1310, 1336, 1374, 1406, 1428, 1468, 1479, 1483, 1488, 1490, 1780, 3019, 3069, 3087, 3116, 3144, 3155, 3187, 3188, 3730
Zero-point energy: 376 kJ/mol
Entropy at 298.15 K (vibrations below 60 cm^-1 counted as 60): 431.7 J/(mol K)
Rotational constants (GHz): 2.323, 0.504, 0.451